Vibrations (computed, gas phase, harmonic):

**C[C@](N)(O)Cc1ccccc1, C9H13NO**

Frequencies (harmonic, cm-1): 58, 90, 94, 230, 253, 286, 290, 333, 385, 397, 420, 444, 465, 490, 532, 624, 629, 719, 750, 814, 836, 860, 871, 913, 943, 954, 988, 995, 1009, 1018, 1047, 1051, 1091, 1133, 1174, 1187, 1200, 1234, 1251, 1304, 1320, 1338, 1365, 1402, 1456, 1482, 1487, 1496, 1502, 1532, 1630, 1652, 1662, 3052, 3059, 3114, 3132, 3148, 3172, 3176, 3188, 3196, 3208, 3494, 3583, 3796
Zero-point energy: 130.1 kcal/mol
Entropy at 298.15 K (vibrations below 60 cm^-1 counted as 60): 417.3 J/(mol K)
Rotational constants (GHz): 2.506, 0.684, 0.621

**C[C@](N)(O)[N+](=O)[O-], C2H6N2O3**

Frequencies (harmonic, cm-1): 59, 240, 250, 274, 333, 369, 382, 428, 485, 544, 596, 724, 806, 844, 878, 1017, 1079, 1110, 1270, 1381, 1391, 1416, 1435, 1495, 1501, 1612, 1661, 3061, 3147, 3164, 3540, 3641, 3746
Zero-point energy: 62.7 kcal/mol
Entropy at 298.15 K (vibrations below 60 cm^-1 counted as 60): 350.3 J/(mol K)
Rotational constants (GHz): 3.644, 2.565, 2.195